## Bonds broken and formed, calculated (gas phase, 298.15 K, bond dissociation enthalpies in kcal/mol, ±0.5 kcal/mol)

COC(=O)CSCCl + CCl -> CSCCl + COC(=O)CCl
Broken: S-C in COC(=O)CSCCl 70.4, C-Cl in CCl 83.6
Formed: S-C in CSCCl 75.4, C-Cl in COC(=O)CCl 76.2
ΔH = 154.0 - 151.6 = 2.4 kcal/mol

NC(N)C(=O)NCS + CCl -> CS + NC(N)C(=O)NCCl
Broken: S-C in NC(N)C(=O)NCS 68.4, C-Cl in CCl 83.6
Formed: S-C in CS 74.4, C-Cl in NC(N)C(=O)NCCl 77.6
ΔH = 152.0 - 152.0 = 0.0 kcal/mol

C#CCOC(=O)C(O)O + N -> NC(=O)C(O)O + C#CCO
Broken: C-O in C#CCOC(=O)C(O)O 100.7, N-H in N 107.2
Formed: C-N in NC(=O)C(O)O 103.4, O-H in C#CCO 106.3
ΔH = 207.9 - 209.7 = -1.8 kcal/mol

COC(=O)C(O)Br + N -> CON + O=CC(O)Br
Broken: O-C in COC(=O)C(O)Br 102.7, N-H in N 107.2
Formed: O-N in CON 55.3, C-H in O=CC(O)Br 93.6
ΔH = 209.9 - 148.9 = 61.0 kcal/mol

CC(C)N1CCNCC1 + C -> CC(C)C + C1CNCCN1
Broken: C-N in CC(C)N1CCNCC1 77.8, C-H in C 104.7
Formed: C-C in CC(C)C 88.2, N-H in C1CNCCN1 94.3
ΔH = 182.5 - 182.5 = 0.0 kcal/mol